Computed deprotonation enthalpies of O=C(c1ccccc1)N(C(=O)n1cccn1)c1ncc[nH]1 (isolated molecules, 298.15 K, ±3 kJ/mol):

ion formed: atom, deprotonation enthalpy (kJ/mol)
- O=C(c1ccccc1)N(C(=O)n1cccn1)c1ncc[n-]1: N, 1399